**Computed bonds broken and formed (gas phase, 298.15 K, bond dissociation enthalpies in kJ/mol, from a machine-learned potential, ±1.9 kJ/mol)**

C[N+]([O-])=CS(C)(=O)=O + methane (C) -> dimethyl sulfone (CS(C)(=O)=O) + C=[N+](C)[O-]: ΔH -6.0 kJ/mol
  broken: S-C in C[N+]([O-])=CS(C)(=O)=O 337.0, C-H in methane (C) 438.0
  formed: S-C in dimethyl sulfone (CS(C)(=O)=O) 302.3, C-H in C=[N+](C)[O-] 478.7

C=C(C)C=[N+]=[N-] + methane (C) -> ethane (CC) + C=CC=[N+]=[N-]: ΔH 26.3 kJ/mol
  broken: C-C in C=C(C)C=[N+]=[N-] 346.4, C-H in methane (C) 438.0
  formed: C-C in ethane (CC) 376.5, C-H in C=CC=[N+]=[N-] 381.6

CC(=O)CC=[N+]=[N-] + hydrogen sulfide (S) -> CC(=O)CS + diazomethane (C=[N+]=[N-]): ΔH 16.6 kJ/mol
  broken: C-C in CC(=O)CC=[N+]=[N-] 333.5, S-H in hydrogen sulfide (S) 380.5
  formed: C-S in CC(=O)CS 285.9, C-H in diazomethane (C=[N+]=[N-]) 411.5